**Conformers (computed, isolated molecules, atoms numbered as in the SMILES, hydrogens last, ±0.4 kJ/mol)**

COC(=O)O[C@@H](O[C@H](Cl)c1nnn[nH]1)[C@@H](N)Cn1cncn1:

conformer: shape, relative energy (kJ/mol)
1: C1-O2-C3-O4 -180°; O2-C3-O5-C6 -176°; C3-O5-C6-O7 162°; O5-C6-O7-C8 -72°; C6-O7-C8-Cl9 -84°; hydrogen bond N14-H···N22 1.94 Å, 0.0
2: C1-O2-C3-O4 -6°; O2-C3-O5-C6 -172°; C3-O5-C6-O7 80°; O5-C6-O7-C8 -97°; C6-O7-C8-Cl9 -118°, 3.3
3: C1-O2-C3-O4 -1°; O2-C3-O5-C6 179°; C3-O5-C6-O7 75°; O5-C6-O7-C8 -113°; C6-O7-C8-Cl9 -108°; hydrogen bond N14-H···O4 2.02 Å; hydrogen bond N16-H···N22 2.20 Å, 5.6
4: C1-O2-C3-O4 -8°; O2-C3-O5-C6 -176°; C3-O5-C6-O7 93°; O5-C6-O7-C8 -79°; C6-O7-C8-Cl9 -130°, 9.9
5: C1-O2-C3-O4 0°; O2-C3-O5-C6 -177°; C3-O5-C6-O7 88°; O5-C6-O7-C8 43°; C6-O7-C8-Cl9 -95°; hydrogen bond N16-H···N22 2.26 Å, 12.7

CCOc1cc(OC)cc2cc(NC(C)=O)c(NC)c(CC)c12:

1: C1-C2-O3-C4 178°; C2-O3-C4-C5 2°; C5-C6-O7-C8 -179°; C11-C12-N13-C14 3°; C12-N13-C14-C15 -173°, 0.0
2: C1-C2-O3-C4 -177°; C2-O3-C4-C5 -5°; C5-C6-O7-C8 -179°; C11-C12-N13-C14 6°; C12-N13-C14-C15 -178°, 4.8
3: C1-C2-O3-C4 77°; C2-O3-C4-C5 5°; C5-C6-O7-C8 -179°; C11-C12-N13-C14 7°; C12-N13-C14-C15 -180°, 6.5
4: C1-C2-O3-C4 80°; C2-O3-C4-C5 0°; C5-C6-O7-C8 -180°; C11-C12-N13-C14 5°; C12-N13-C14-C15 180°, 11.9

C#Cc1ccnc(C=C)n1:

1: N6-C7-C8-C9 179°, 0.0
2: N6-C7-C8-C9 0°, 0.1

C=CC[C@@H]1C[C@@H]1/C=C\C(C)C:

1: C1-C2-C3-C4 118°; C2-C3-C4-C5 151°; C5-C6-C7-C8 159°; C7-C8-C9-C10 -115°, 0.0
2: C1-C2-C3-C4 -6°; C2-C3-C4-C5 156°; C5-C6-C7-C8 169°; C7-C8-C9-C10 125°, 0.2
3: C1-C2-C3-C4 -5°; C2-C3-C4-C5 156°; C5-C6-C7-C8 58°; C7-C8-C9-C10 -121°, 3.8
4: C1-C2-C3-C4 4°; C2-C3-C4-C5 -85°; C5-C6-C7-C8 -157°; C7-C8-C9-C10 -112°, 4.5
5: C1-C2-C3-C4 -120°; C2-C3-C4-C5 -84°; C5-C6-C7-C8 52°; C7-C8-C9-C10 -117°, 5.4

C=CC[C@@H]1C[C@H]1/C=C/C(C)C:

1: C1-C2-C3-C4 -6°; C2-C3-C4-C5 150°; C5-C6-C7-C8 -151°; C7-C8-C9-C10 118°, 0.0
2: C1-C2-C3-C4 113°; C2-C3-C4-C5 30°; C5-C6-C7-C8 -146°; C7-C8-C9-C10 118°, 5.5
3: C1-C2-C3-C4 -4°; C2-C3-C4-C5 153°; C5-C6-C7-C8 34°; C7-C8-C9-C10 -3°, 8.3
4: C1-C2-C3-C4 121°; C2-C3-C4-C5 154°; C5-C6-C7-C8 37°; C7-C8-C9-C10 119°, 8.5
5: C1-C2-C3-C4 119°; C2-C3-C4-C5 -81°; C5-C6-C7-C8 32°; C7-C8-C9-C10 120°, 9.7

C=CC[C@@H]1C[C@H]1/C=C\C(C)C:

1: C1-C2-C3-C4 -6°; C2-C3-C4-C5 149°; C5-C6-C7-C8 -155°; C7-C8-C9-C10 117°, 0.0
2: C1-C2-C3-C4 -6°; C2-C3-C4-C5 149°; C5-C6-C7-C8 -159°; C7-C8-C9-C10 111°, 0.1
3: C1-C2-C3-C4 121°; C2-C3-C4-C5 152°; C5-C6-C7-C8 -149°; C7-C8-C9-C10 133°, 2.8
4: C1-C2-C3-C4 -118°; C2-C3-C4-C5 -84°; C5-C6-C7-C8 146°; C7-C8-C9-C10 124°, 9.4
5: C1-C2-C3-C4 4°; C2-C3-C4-C5 -84°; C5-C6-C7-C8 144°; C7-C8-C9-C10 122°, 9.9